**Calculated vibrations (isolated molecules, harmonic)**

**ClC[C@H](c1ccccc1)[C@@H]1CO1, C10H11ClO**

Vibrational wavenumbers, cm⁻¹: 47, 67, 87, 102, 149, 213, 255, 260, 327, 412, 422, 533, 550, 626, 655, 712, 740, 756, 791, 850, 860, 875, 930, 943, 973, 989, 1008, 1019, 1050, 1075, 1084, 1104, 1107, 1170, 1174, 1180, 1192, 1206, 1232, 1265, 1298, 1325, 1346, 1361, 1384, 1435, 1487, 1489, 1531, 1534, 1631, 1653, 3048, 3096, 3116, 3148, 3162, 3172, 3185, 3194, 3205, 3213, 3213
Zero-point energy: 5.097 eV
Entropy at 298.15 K (vibrations below 60 cm^-1 counted as 60): 437.8 J/(mol K)
Rotational constants (GHz): 1.395, 0.507, 0.443

**Clc1ccc([C@H](Cl)c2ccccc2)cc1, C13H10Cl2**

Vibrational wavenumbers, cm⁻¹: 15, 26, 47, 88, 152, 172, 210, 245, 316, 333, 358, 408, 412, 429, 507, 524, 614, 624, 642, 687, 710, 724, 763, 782, 828, 839, 854, 859, 877, 937, 964, 983, 990, 1008, 1018, 1035, 1051, 1103, 1120, 1124, 1174, 1198, 1201, 1207, 1220, 1246, 1290, 1316, 1331, 1351, 1366, 1442, 1484, 1530, 1532, 1623, 1633, 1644, 1652, 3098, 3170, 3180, 3185, 3190, 3195, 3204, 3211, 3213, 3214
Zero-point energy: 5.188 eV
Entropy at 298.15 K (vibrations below 60 cm^-1 counted as 60): 476.4 J/(mol K)
Rotational constants (GHz): 0.855, 0.251, 0.222

**Clc1ccc([C@H](c2ccccc2)[C@H]2CO2)cc1, C15H13ClO**

Vibrational wavenumbers, cm⁻¹: 29, 36, 49, 84, 97, 141, 158, 206, 240, 292, 325, 332, 372, 397, 409, 416, 491, 516, 587, 625, 630, 644, 709, 719, 744, 766, 791, 834, 840, 856, 862, 868, 906, 938, 959, 979, 982, 991, 1008, 1019, 1036, 1053, 1074, 1101, 1110, 1120, 1124, 1167, 1174, 1177, 1200, 1206, 1212, 1216, 1272, 1293, 1308, 1322, 1341, 1356, 1370, 1431, 1440, 1487, 1529, 1530, 1534, 1620, 1632, 1644, 1654, 3029, 3114, 3126, 3167, 3173, 3182, 3191, 3200, 3201, 3208, 3212, 3212, 3215
Zero-point energy: 6.497 eV
Entropy at 298.15 K (vibrations below 60 cm^-1 counted as 60): 504.6 J/(mol K)
Rotational constants (GHz): 0.695, 0.251, 0.214